**Calculated bonds broken and formed (isolated molecules, 298.15 K, bond dissociation enthalpies in kcal/mol, ±0.7 kcal/mol)**

SCC=Cc1cccc(-c2ccccc2)c1 + C -> CS + CC=Cc1cccc(-c2ccccc2)c1; broken S-C in SCC=Cc1cccc(-c2ccccc2)c1 56.2, C-H in C 104.7; formed S-C in CS 74.4, C-H in CC=Cc1cccc(-c2ccccc2)c1 82.8; ΔH 160.9 - 157.2 = 3.7 kcal/mol

SCC=Cc1cccc(Cc2ccccc2)c1 + ClCl -> SC(Cl)C=Cc1cccc(Cc2ccccc2)c1 + Cl; broken C-H in SCC=Cc1cccc(Cc2ccccc2)c1 78.8, Cl-Cl in ClCl 57.8; formed C-Cl in SC(Cl)C=Cc1cccc(Cc2ccccc2)c1 60.6, H-Cl in Cl 103.0; ΔH 136.6 - 163.6 = -27.0 kcal/mol